Electron affinities of radicals (computed, isolated molecules, 298.15 K, machine-learned potential, ±2 kJ/mol):

{"radical": "C=CC1=C[N]C(=O)N=C1N", "anion": "C=Cc1c[n-]c(=O)nc1N", "electron_affinity_kj_per_mol": 300.1}
{"radical": "C=Cc1c[nH]c(=O)nc1[NH]", "anion": "C=Cc1c[nH]c(=O)nc1[NH-]", "electron_affinity_kj_per_mol": 316.6}